Distorted molecules: computed positions (Å) and forces (eV/Å, ±0.009); atoms in the order of the SMILES, hydrogens last

**O=C1OC[C@H](O)[C@@H]1C(F)(F)F**

Energy above the relaxed shape: 5.907 eV

{"atoms": ["O", "C", "O", "C", "C", "O", "C", "C", "F", "F", "F", "H", "H", "H", "H", "H"],
 "positions": [[0.287, -2.304, -1.247], [0.53, -1.132, -0.894], [1.879, -0.591, -0.765], [1.939, 0.753, -0.4], [0.376, 0.931, 0.35], [0.602, 0.458, 1.67], [-0.534, 0.044, -0.561], [-1.739, -0.653, 0.069], [-2.775, -1.369, -0.531], [-2.332, 0.361, 1.035], [-1.307, -1.729, 1.2], [2.376, 0.719, 0.338], [1.812, 1.407, -1.199], [0.191, 1.92, 0.199], [-0.444, 0.557, 2.108], [-0.946, 0.504, -1.367]],
 "forces": [[1.133, 4.818, 1.488], [0.624, -2.345, -1.775], [-2.498, -2.684, -1.497], [-13.178, -1.868, -9.554], [2.351, -2.872, -0.934], [-5.445, 1.225, 0.662], [2.142, -3.766, 2.892], [-2.182, -2.461, 6.731], [3.222, 2.882, 0.798], [0.98, -2.384, -3.0], [-0.769, 3.14, -3.521], [9.282, 1.253, 12.569], [1.33, 1.269, -1.122], [-1.074, 2.882, 0.455], [4.544, -0.685, -1.438], [-0.461, 1.594, -2.756]]}

**N#C[SiH2]CCl**

Energy above the relaxed shape: 1.853 eV

{"atoms": ["N", "C", "Si", "C", "Cl", "H", "H", "H", "H"],
 "positions": [[1.201, 2.084, 2.194], [0.985, 1.016, 1.329], [0.646, -0.377, 0.157], [-0.998, -0.032, -0.659], [-1.294, -1.383, -1.798], [0.59, -1.616, 0.939], [1.724, -0.397, -0.835], [-0.996, 0.891, -1.232], [-1.822, -0.007, 0.049]],
 "forces": [[-1.913, -9.392, -7.611], [1.929, 9.421, 7.643], [-0.028, -0.029, -0.039], [-0.021, -0.019, -0.002], [0.003, 0.002, 0.007], [0.002, -0.01, 0.015], [0.021, 0.004, -0.008], [0.006, 0.024, -0.013], [0.002, 0.0, 0.007]]}

**C[Si](C)(C)C(=N)CBr**

Energy above the relaxed shape: 0.803 eV

{"atoms": ["C", "Si", "C", "C", "C", "N", "C", "Br", "H", "H", "H", "H", "H", "H", "H", "H", "H", "H", "H", "H"],
 "positions": [[0.022, -0.285, 2.125], [-0.272, 0.135, 0.402], [-0.087, 1.952, 0.022], [-2.02, -0.443, 0.116], [0.93, -0.845, -0.71], [1.476, -1.957, -0.373], [1.339, -0.325, -2.059], [-0.219, -0.165, -3.225], [0.141, -1.283, 2.408], [1.255, 0.085, 2.36], [-0.423, 0.319, 2.854], [0.934, 2.293, 0.197], [-0.345, 2.162, -1.016], [-0.748, 2.546, 0.656], [-2.108, -1.516, 0.287], [-2.702, 0.063, 0.802], [-2.342, -0.236, -0.904], [1.186, -2.232, 0.566], [1.751, 0.679, -2.005], [2.027, -1.01, -2.544]],
 "forces": [[5.717, 1.849, 0.616], [-0.839, 0.018, -1.091], [0.069, -0.007, 0.153], [-0.112, 0.095, -0.453], [0.072, -0.005, 0.135], [-0.008, 0.006, -0.024], [-0.027, 0.024, 0.006], [-0.006, -0.004, 0.002], [-0.501, -1.646, 0.419], [-3.061, -0.848, -0.822], [-1.265, 0.595, 1.023], [0.01, 0.023, -0.002], [-0.006, -0.044, -0.004], [0.003, -0.01, -0.008], [0.035, 0.009, 0.007], [0.036, 0.011, 0.012], [-0.12, -0.041, -0.008], [-0.001, -0.02, 0.021], [0.007, 0.002, 0.007], [-0.004, -0.004, 0.009]]}

**C#C/C=C\OCc1ccncc1**

Energy above the relaxed shape: 9.885 eV

{"atoms": ["C", "C", "C", "C", "O", "C", "C", "C", "C", "N", "C", "C", "H", "H", "H", "H", "H", "H", "H", "H", "H"],
 "positions": [[1.772, 3.747, -1.301], [1.246, 3.204, -0.257], [0.963, 2.677, 1.033], [-0.22, 1.906, 0.794], [-0.833, 1.329, -0.279], [-1.705, 0.336, -0.086], [-0.702, -0.953, -0.153], [0.669, -0.934, -0.453], [1.313, -2.195, -0.464], [0.819, -3.347, -0.113], [-0.632, -3.455, 0.357], [-1.469, -2.207, 0.374], [2.373, 4.286, -2.021], [1.26, 2.832, 1.73], [-0.66, 1.464, 1.808], [-2.35, 0.052, -1.136], [-2.224, 0.069, 0.745], [1.083, 0.013, -0.858], [2.24, -2.213, -0.851], [-0.939, -4.408, 0.647], [-2.268, -2.475, 0.443]],
 "forces": [[-1.9, -2.1, 4.659], [4.813, 3.535, -4.412], [-15.643, -7.8, -29.871], [0.409, -1.724, 5.956], [1.554, 5.129, -0.103], [2.185, -5.961, -6.235], [-3.31, -1.877, 2.166], [-2.76, 0.135, -0.085], [-2.956, 0.774, 0.896], [-3.92, -1.615, 1.621], [3.184, 6.601, -1.886], [21.939, 1.934, -3.569], [-0.7, -0.443, 0.132], [10.787, 5.904, 25.605], [0.654, 0.815, -2.078], [1.357, 1.676, 2.982], [-1.724, 0.98, 2.768], [0.014, -0.925, 0.514], [3.337, -0.286, -1.087], [-0.421, -1.284, 0.314], [-16.9, -3.468, 1.713]]}

**C=CCC(=O)N(C)C[C@H]1CO1**

Energy above the relaxed shape: 0.277 eV

{"atoms": ["C", "C", "C", "C", "O", "N", "C", "C", "C", "C", "O", "H", "H", "H", "H", "H", "H", "H", "H", "H", "H", "H", "H", "H"],
 "positions": [[-2.458, -0.481, 2.874], [-1.256, 0.183, 2.76], [-1.063, 1.152, 1.578], [0.252, 0.832, 0.887], [1.273, 1.438, 1.18], [0.253, -0.182, -0.022], [-0.958, -0.797, -0.541], [1.498, -0.451, -0.722], [1.637, 0.393, -1.954], [2.25, -0.133, -3.169], [0.827, -0.01, -3.068], [-3.287, -0.37, 2.186], [-2.592, -1.151, 3.71], [-0.511, 0.068, 3.412], [-0.937, 2.158, 1.974], [-1.903, 1.156, 0.884], [-1.433, -0.187, -1.31], [-1.661, -0.99, 0.264], [-0.689, -1.75, -0.991], [2.32, -0.243, -0.04], [1.512, -1.504, -1.002], [1.653, 1.464, -1.786], [2.617, -1.151, -3.176], [2.717, 0.546, -3.869]],
 "forces": [[2.165, 0.69, 0.471], [-5.513, 0.124, -3.823], [0.549, -0.315, 0.826], [-0.078, 0.082, -0.071], [0.072, -0.001, 0.022], [-0.005, -0.033, -0.005], [0.013, -0.009, -0.003], [-0.004, 0.021, -0.015], [-0.001, 0.008, 0.03], [-0.01, 0.002, -0.013], [0.004, -0.003, -0.007], [0.22, 0.136, -0.036], [-0.157, -0.089, 0.025], [2.774, -0.442, 2.445], [0.007, 0.029, -0.068], [-0.051, -0.194, 0.218], [0.005, -0.002, -0.004], [0.004, 0.005, 0.011], [-0.008, 0.013, 0.005], [-0.005, 0.005, -0.004], [0.007, -0.012, -0.005], [-0.003, -0.004, 0.001], [0.007, -0.016, 0.003], [0.006, 0.006, -0.002]]}

**CP(C)(=O)[C@H]1CCC[C@H](Cl)C1**

Energy above the relaxed shape: 10.830 eV

{"atoms": ["C", "P", "C", "O", "C", "C", "C", "C", "C", "Cl", "C", "H", "H", "H", "H", "H", "H", "H", "H", "H", "H", "H", "H", "H", "H", "H", "H"],
 "positions": [[-1.543, -0.189, -2.491], [-1.142, 1.102, -1.191], [-2.609, 1.444, -0.339], [-0.318, 2.23, -1.666], [-0.101, 0.058, -0.075], [1.149, -0.562, -0.617], [1.744, -1.475, 0.155], [2.239, -0.778, 1.57], [1.128, -0.006, 2.052], [0.074, -1.298, 2.889], [0.266, 0.768, 1.238], [-2.086, -1.115, -2.215], [-0.738, -0.281, -3.069], [-2.439, 0.501, -3.122], [-2.901, 1.855, -0.975], [-3.047, 0.364, 0.123], [-2.254, 2.116, 0.514], [-0.722, -0.841, 0.577], [0.668, -1.407, -1.458], [1.624, 0.102, -0.988], [2.655, -2.161, -0.11], [1.187, -2.543, 0.733], [2.798, -1.266, 2.152], [2.94, 0.107, 1.149], [1.418, 0.602, 3.049], [0.783, 1.437, 0.902], [-0.518, 1.166, 1.853]],
 "forces": [[-6.497, 3.748, 1.221], [3.524, -4.166, 0.014], [8.463, -12.442, 19.342], [-0.624, 0.385, -0.294], [-3.282, -2.517, 4.296], [-11.422, -7.78, -2.828], [5.692, -8.663, 9.922], [-1.537, 5.984, -9.597], [0.251, -0.869, 7.219], [-0.514, -0.193, 0.394], [-4.963, -4.747, 0.404], [0.727, 0.626, 0.168], [3.058, -0.636, -2.492], [2.552, -2.059, 1.249], [-10.497, 11.267, -16.331], [0.75, 3.366, -1.681], [-0.956, -0.834, -1.124], [0.828, 1.705, -2.852], [1.331, 2.847, 0.997], [6.704, 7.889, -5.08], [-1.329, 2.029, -0.716], [0.225, 3.331, -2.236], [3.649, -4.125, 4.794], [-0.884, -1.664, 0.751], [-0.43, -1.055, -2.346], [5.815, 8.485, -3.077], [-0.634, 0.088, -0.118]]}